Reaction enthalpies from bond strengths, calculated (isolated molecules, 298.15 K, bond dissociation enthalpies in kJ/mol, from a machine-learned potential, ±1.9 kJ/mol):

CCOc1c[nH]nn1 + hydrogen, [H][H] → ethane, CC + Oc1c[nH]nn1: ΔH -74.5 kJ/mol
  broken: C-O in CCOc1c[nH]nn1 279.1, H-H in hydrogen, [H][H] 435.4
  formed: C-H in ethane, CC 422.8, O-H in Oc1c[nH]nn1 366.2